Conformers, calculated (isolated molecules, atoms numbered as in the SMILES, hydrogens last, from a machine-learned potential, ±0.4 kJ/mol)

C[C@H](c1ncn[nH]1)[C@@H]1C[C@H]2CCC[C@H]2CN1:

conformer	shape	ΔE (kJ/mol)
1	C1-C2-C3-N4 87°; C1-C2-C8-C9 -174°; C2 on C8 equatorial; C11 on C10 axial; C13 on C14 equatorial; hydrogen bond N7-H···N16 2.18 Å	0.00
2	C1-C2-C3-N4 19°; C1-C2-C8-C9 -48°; C2 on C8 equatorial; C11 on C10 axial; C13 on C14 equatorial; hydrogen bond N7-H···N16 2.12 Å	2.62
3	C1-C2-C3-N4 20°; C1-C2-C8-C9 -48°; C2 on C8 equatorial; C11 on C10 axial; C13 on C14 equatorial; hydrogen bond N7-H···N16 2.10 Å	2.64
4	C1-C2-C3-N4 -50°; C1-C2-C8-C9 -62°; C2 on C8 equatorial; C11 on C10 axial; C13 on C14 equatorial	10.02
5	C1-C2-C3-N4 -67°; C1-C2-C8-C9 -179°; C2 on C8 equatorial; C11 on C10 axial; C13 on C14 equatorial	12.43

C[C@H](c1ncn[nH]1)[C@H]1CCCc2ncnnc2C1:

conformer	shape	ΔE (kJ/mol)
1	C1-C2-C3-N4 -71°; C1-C2-C8-C9 175°	0.00
2	C1-C2-C3-N4 133°; C1-C2-C8-C9 174°	1.00
3	C1-C2-C3-N4 -52°; C1-C2-C8-C9 57°	3.41
4	C1-C2-C3-N4 125°; C1-C2-C8-C9 -58°; hydrogen bond N7-H···N16 2.08 Å	5.13
5	C1-C2-C3-N4 -63°; C1-C2-C8-C9 173°	6.68